## Computed geometry and vibrations of C=C[C@@H](C)CCl, C5H9Cl (isolated molecules, Å, at the energy minimum)

Frequencies (harmonic, cm-1): 81, 100, 206, 232, 290, 324, 384, 496, 667, 778, 839, 893, 944, 949, 997, 1021, 1100, 1134, 1189, 1241, 1279, 1321, 1338, 1369, 1413, 1463, 1486, 1506, 1509, 1692, 3036, 3052, 3080, 3114, 3133, 3136, 3146, 3148, 3238
Zero-point energy: 3.492 eV
Entropy at 298.15 K (vibrations below 60 cm^-1 counted as 60): 356.1 J/(mol K)
Rotational constants (GHz): 5.818, 1.423, 1.240

15
C5H9Cl
H 0.6313 2.3169 0.1162
C -0.1560 0.3107 -0.1130
H -2.1697 -1.2721 0.9022
H 1.7055 1.0466 0.7082
H 0.8860 -1.4321 0.7511
C -0.1035 -1.0107 0.5974
C 0.3472 0.1014 -1.5352
C 0.6626 1.3597 0.6319
H 0.2755 1.4933 1.6403
H 1.3985 -0.1792 -1.5422
Cl 0.2068 1.5846 -2.5255
H -0.2323 -0.6626 -2.0443
H -1.0816 -2.6199 1.5459
C -1.1729 -1.6717 1.0366
H -1.1974 0.6351 -0.1695